# Calculated bonds broken and formed (isolated molecules, 298.15 K, bond dissociation enthalpies in kcal/mol, from a machine-learned potential, ±0.6 kcal/mol)

CC(=O)OCOC(=O)NCC1CC1 + Cl → CC(=O)OC(Cl)OC(=O)NCC1CC1 + [H][H]
Broken: C-H in CC(=O)OCOC(=O)NCC1CC1 101.4, Cl-H in Cl 103.0
Formed: C-Cl in CC(=O)OC(Cl)OC(=O)NCC1CC1 84.1, H-H in [H][H] 104.1
ΔH = 204.4 - 188.2 = 16.2 kcal/mol

CC(=O)c1ncsn1 + [H][H] → c1ncsn1 + CC=O
Broken: C-C in CC(=O)c1ncsn1 96.2, H-H in [H][H] 104.1
Formed: C-H in c1ncsn1 113.9, C-H in CC=O 89.1
ΔH = 200.3 - 203.0 = -2.7 kcal/mol

CSC1CCN(C(C)C)CC1 + BrBr → CC(C)Br + CSC1CCN(Br)CC1
Broken: C-N in CSC1CCN(C(C)C)CC1 78.9, Br-Br in BrBr 46.0
Formed: C-Br in CC(C)Br 71.2, N-Br in CSC1CCN(Br)CC1 49.0
ΔH = 124.9 - 120.2 = 4.7 kcal/mol

CSc1csc(C(C)(C)C)n1 + S → CS + CC(C)(C)c1nc(S)cs1
Broken: C-S in CSc1csc(C(C)(C)C)n1 66.8, S-H in S 90.9
Formed: C-S in CS 74.4, S-H in CC(C)(C)c1nc(S)cs1 79.2
ΔH = 157.7 - 153.6 = 4.1 kcal/mol